Bonds broken and formed (calculated, isolated molecules, 298.15 K, bond dissociation enthalpies in kJ/mol, from a machine-learned potential, ±3 kJ/mol):

O=C1CCC(c2ccccc2)CC1O + BrBr -> O=C1CCC(Br)CC1O + Brc1ccccc1; broken C-C in O=C1CCC(c2ccccc2)CC1O 426, Br-Br in BrBr 192; formed C-Br in O=C1CCC(Br)CC1O 297, C-Br in Brc1ccccc1 343; ΔH 618 - 640 = -22 kJ/mol

O=C1CCCCC1Cc1ccccc1 + C -> CC1CCC(=O)C(Cc2ccccc2)C1 + [H][H]; broken C-H in O=C1CCCCC1Cc1ccccc1 416, C-H in C 438; formed C-C in CC1CCC(=O)C(Cc2ccccc2)C1 375, H-H in [H][H] 435; ΔH 854 - 810 = 44 kJ/mol

O=CC1CC(C2CC2)CCC1=O + OO -> O + O=C(O)C1CC(C2CC2)CCC1=O; broken H-C in O=CC1CC(C2CC2)CCC1=O 373, O-O in OO 210; formed H-O in O 496, C-O in O=C(O)C1CC(C2CC2)CCC1=O 457; ΔH 583 - 953 = -370 kJ/mol